Relaxed molecules: calculated positions (bohr); atoms in the order of the SMILES, hydrogens last

atom	x (bohr)	y (bohr)	z (bohr)
C1	-4.669	2.069	-1.677
O2	-2.624	2.191	0.053
C3	-0.531	0.649	-0.510
O4	-1.223	-1.856	-0.911
C5	0.739	1.541	-2.961
C6	3.048	0.131	-3.502
N7	4.899	-0.969	-3.867
C8	1.233	0.954	1.765
S9	0.254	-0.936	4.435
C10	2.480	-3.508	4.136
H11	-4.243	3.080	-3.425
H12	-6.249	2.993	-0.755
H13	-5.162	0.121	-2.114
H14	-1.685	-2.511	0.736
H15	-0.568	1.289	-4.529
H16	1.189	3.542	-2.797
H17	1.233	2.931	2.328
H18	3.148	0.396	1.268
H19	4.391	-2.842	4.486
H20	1.978	-4.898	5.565
H21	2.364	-4.366	2.274

Bonds of each atom but hydrogen, with their lengths:
C1: O2 2.681, H11 2.064, H12 2.049, H13 2.056
O2: C1 2.681, C3 2.660
C3: O2 2.660, O4 2.630, C5 2.901, C8 2.895
O4: C3 2.630, H14 1.832
C5: C3 2.901, C6 2.759, H15 2.057, H16 2.058
C6: C5 2.759, N7 2.184
N7: C6 2.184
C8: C3 2.895, S9 3.415, H17 2.056, H18 2.056
S9: C8 3.415, C10 3.415
C10: S9 3.415, H19 2.054, H20 2.056, H21 2.053

Triple bond: C6#N7

SMILES: CO[C@@](O)(CC#N)CSC

---

atom	x (bohr)	y (bohr)	z (bohr)
C1	0.354	1.027	8.081
C2	1.179	-0.660	6.787
C3	2.163	-2.716	5.360
N4	2.409	-2.830	2.953
O5	1.553	-0.553	1.872
C6	1.638	-0.611	-0.698
O7	2.358	-2.328	-1.970
C8	0.644	1.860	-1.703
S9	-2.431	1.483	-3.068
C10	-1.902	-0.404	-5.759
O11	-3.204	3.945	-3.877
O12	-3.928	0.080	-1.305
H13	-0.384	2.523	9.196
H14	2.789	-4.397	6.338
H15	1.898	2.587	-3.161
H16	0.375	3.258	-0.221
H17	-0.696	0.620	-7.066
H18	-3.762	-0.705	-6.579
H19	-1.051	-2.180	-5.182

Bonds of each atom but hydrogen, with their lengths:
C1: C2 2.281, H13 2.006
C2: C1 2.281, C3 2.689
C3: C2 2.689, N4 2.422, H14 2.043
N4: C3 2.422, O5 2.662
O5: N4 2.662, C6 2.572
C6: O5 2.572, O7 2.255, C8 2.847
O7: C6 2.255
C8: C6 2.847, S9 3.385, H15 2.056, H16 2.055
S9: C8 3.385, C10 3.329, O11 2.704, O12 2.705
C10: S9 3.329, H17 2.052, H18 2.055, H19 2.052
O11: S9 2.704
O12: S9 2.705

Double bonds: C3=N4, C6=O7, S9=O11, S9=O12
Triple bond: C1#C2

C3=N4 Z: C2 and O5 on the same side

SMILES: C#C/C=N\OC(=O)CS(C)(=O)=O

---

atom	x (bohr)	y (bohr)	z (bohr)
F1	-3.402	1.890	0.138
C2	-3.131	-0.383	1.392
C3	-0.578	-1.532	1.109
C4	1.471	-0.715	-0.137
C5	1.664	1.618	-1.579
N6	3.616	2.431	-2.757
F7	5.640	0.711	-2.466
H8	-4.563	-1.673	0.660
H9	-3.524	-0.043	3.387
H10	-0.420	-3.320	2.097
H11	3.146	-1.872	-0.088
H12	0.079	2.888	-1.757

Bonds of each atom but hydrogen, with their lengths:
F1: C2 2.610
C2: F1 2.610, C3 2.814, H8 2.062, H9 2.062
C3: C2 2.814, C4 2.533, H10 2.049
C4: C3 2.533, C5 2.749, H11 2.036
C5: C4 2.749, N6 2.421, H12 2.039
N6: C5 2.421, F7 2.672
F7: N6 2.672

Double bonds: C3=C4, C5=N6

C3=C4 Z: C2 and C5 on the same side
C5=N6 Z: C4 and F7 on the same side

SMILES: FC/C=C\C=N/F

---

atom	x (bohr)	y (bohr)	z (bohr)
C1	0.809	-3.084	-2.045
O2	2.344	-0.905	-2.243
C3	1.555	1.167	-0.685
C4	1.630	0.513	2.065
C5	-0.438	0.452	3.500
O6	-2.803	1.082	2.691
C7	-2.974	1.922	0.262
C8	-1.042	2.064	-1.345
H9	1.624	-4.475	-3.312
H10	-1.136	-2.700	-2.618
H11	0.795	-3.838	-0.124
H12	2.958	2.608	-1.125
H13	3.413	-0.008	2.912
H14	-0.456	-0.072	5.469
H15	-4.880	2.491	-0.180
H16	-1.395	2.787	-3.222

Bonds of each atom but hydrogen, with their lengths:
C1: O2 2.673, H9 2.050, H10 2.064, H11 2.064
O2: C1 2.673, C3 2.710
C3: O2 2.710, C4 2.828, C8 2.826, H12 2.059
C4: C3 2.828, C5 2.518, H13 2.042
C5: C4 2.518, O6 2.578, H14 2.038
O6: C5 2.578, C7 2.576
C7: O6 2.576, C8 2.517, H15 2.038
C8: C3 2.826, C7 2.517, H16 2.042

Double bonds: C4=C5, C7=C8

SMILES: COC1C=COC=C1

---

atom	x (bohr)	y (bohr)	z (bohr)
C1	2.755	8.592	-0.472
C2	0.081	7.648	-0.195
O3	-1.714	9.062	-0.003
N4	-0.170	5.066	-0.130
C5	-2.504	3.890	0.175
C6	-2.858	1.380	0.280
C7	-0.903	-0.532	0.106
C8	-1.349	-3.025	0.206
C9	0.635	-5.034	0.037
C10	0.166	-6.727	-2.254
C11	0.685	-6.612	2.455
H12	2.755	10.181	-1.770
H13	4.051	7.146	-1.146
H14	3.405	9.266	1.360
H15	1.391	4.007	-0.313
H16	-4.045	5.215	0.323
H17	-4.782	0.728	0.512
H18	1.048	0.069	-0.111
H19	-3.287	-3.676	0.425
H20	2.466	-4.106	-0.187
H21	0.156	-5.633	-3.998
H22	-1.658	-7.674	-2.085
H23	1.622	-8.179	-2.402
H24	1.077	-5.443	4.102
H25	2.120	-8.085	2.339
H26	-1.141	-7.530	2.743

Bonds of each atom but hydrogen, with their lengths:
C1: C2 2.849, H12 2.052, H13 2.055, H14 2.057
C2: C1 2.849, O3 2.293, N4 2.595
O3: C2 2.293
N4: C2 2.595, C5 2.631, H15 1.895
C5: N4 2.631, C6 2.537, H16 2.038
C6: C5 2.537, C7 2.740, H17 2.045
C7: C6 2.740, C8 2.535, H18 2.053
C8: C7 2.535, C9 2.829, H19 2.056
C9: C8 2.829, C10 2.887, C11 2.888, H20 2.065
C10: C9 2.887, H21 2.059, H22 2.062, H23 2.062
C11: C9 2.888, H24 2.057, H25 2.060, H26 2.064

Double bonds: C2=O3, C5=C6, C7=C8

C5=C6 Z: N4 and C7 on the same side
C7=C8 E: C6 and C9 on opposite sides

SMILES: CC(=O)N/C=C\C=C\C(C)C

---

atom	x (bohr)	y (bohr)	z (bohr)
C1	1.306	0.036	6.074
C2	0.720	0.308	3.619
C3	-0.630	2.569	2.763
C4	-1.612	2.933	0.459
C5	-3.025	5.253	-0.328
C6	-1.648	6.584	-2.490
C7	-5.718	4.574	-1.118
C8	1.414	-1.690	1.778
C9	2.801	-1.129	-0.395
C10	3.499	-3.028	-2.069
C11	2.826	-5.536	-1.641
C12	3.559	-7.593	-3.459
C13	1.435	-6.093	0.528
C14	0.741	-4.203	2.212
H15	2.323	-1.604	6.745
H16	0.789	1.466	7.439
H17	-0.876	4.033	4.180
H18	-1.407	1.473	-0.968
H19	-3.114	6.538	1.287
H20	-2.681	8.264	-3.090
H21	-1.481	5.326	-4.117
H22	0.247	7.153	-1.926
H23	-5.688	3.258	-2.704
H24	-6.740	3.681	0.429
H25	-6.753	6.255	-1.706
H26	3.359	0.803	-0.760
H27	4.590	-2.550	-3.733
H28	4.666	-9.051	-2.518
H29	1.891	-8.499	-4.258
H30	4.679	-6.841	-5.011
H31	0.883	-8.027	0.901
H32	-0.356	-4.665	3.875

Bonds of each atom but hydrogen, with their lengths:
C1: C2 2.539, H15 2.043, H16 2.043
C2: C1 2.539, C3 2.769, C8 2.804
C3: C2 2.769, C4 2.531, H17 2.052
C4: C3 2.531, C5 2.828, H18 2.052
C5: C4 2.828, C6 2.888, C7 2.887, H19 2.066
C6: C5 2.888, H20 2.061, H21 2.063, H22 2.057
C7: C5 2.887, H23 2.061, H24 2.058, H25 2.060
C8: C2 2.804, C9 2.638, C14 2.638
C9: C8 2.638, C10 2.626, H26 2.044
C10: C9 2.626, C11 2.632, H27 2.046
C11: C10 2.632, C12 2.841, C13 2.636
C12: C11 2.841, H28 2.058, H29 2.059, H30 2.056
C13: C11 2.636, C14 2.625, H31 2.046
C14: C8 2.638, C13 2.625, H32 2.045

Double bonds: C1=C2, C3=C4
Aromatic bonds: C8:C9, C8:C14, C9:C10, C10:C11, C11:C13, C13:C14

C3=C4 E: C2 and C5 on opposite sides

SMILES: C=C(/C=C/C(C)C)c1ccc(C)cc1